Conformers of O=CC1=C[C@H](Br)C1, calculated (isolated molecules, atoms numbered as in the SMILES, hydrogens last, from a machine-learned potential, ±0.4 kJ/mol)

{"conformer": "1", "shape": "O1-C2-C3-C4 -178°", "relative_energy_kj_per_mol": 0.0}
{"conformer": "2", "shape": "O1-C2-C3-C4 0°", "relative_energy_kj_per_mol": 8.7}